# Bonds broken and formed, calculated (gas phase, 298.15 K, bond dissociation enthalpies in kJ/mol, ±2 kJ/mol)

C#CCC=CC(=O)CC + OO (hydrogen peroxide) -> CCC(=O)O (propionic acid) + C#CCC=CO; broken C-C in C#CCC=CC(=O)CC 408, O-O in OO (hydrogen peroxide) 210; formed C-O in CCC(=O)O (propionic acid) 458, C-O in C#CCC=CO 457; ΔH 618 - 915 = -297 kJ/mol

CN(C)CC(C)(C)O + BrBr (bromine) -> CN(C)CBr + CC(C)(O)Br; broken C-C in CN(C)CC(C)(C)O 326, Br-Br in BrBr (bromine) 192; formed C-Br in CN(C)CBr 290, C-Br in CC(C)(O)Br 292; ΔH 518 - 582 = -64 kJ/mol

C=C(O)CC + S (hydrogen sulfide) -> CCS + C=CO (vinyl alcohol); broken C-C in C=C(O)CC 424, S-H in S (hydrogen sulfide) 380; formed C-S in CCS 311, C-H in C=CO (vinyl alcohol) 458; ΔH 804 - 769 = 35 kJ/mol

O=CCC(O)=CCF + O (water) -> OC(O)=CCF + CC=O (acetaldehyde); broken C-C in O=CCC(O)=CCF 398, O-H in O (water) 496; formed C-O in OC(O)=CCF 479, C-H in CC=O (acetaldehyde) 399; ΔH 894 - 878 = 16 kJ/mol

CC(C)(C)C1COO1 + ClCl (chlorine) -> Cl (hydrogen chloride) + CC(C)(C)C1(Cl)COO1; broken H-C in CC(C)(C)C1COO1 399, Cl-Cl in ClCl (chlorine) 242; formed H-Cl in Cl (hydrogen chloride) 431, C-Cl in CC(C)(C)C1(Cl)COO1 344; ΔH 641 - 775 = -134 kJ/mol

CCC=CC[N+](=O)[O-] + OO (hydrogen peroxide) -> CCO (ethanol) + O=[N+]([O-])CC=CO; broken C-C in CCC=CC[N+](=O)[O-] 426, O-O in OO (hydrogen peroxide) 210; formed C-O in CCO (ethanol) 393, C-O in O=[N+]([O-])CC=CO 473; ΔH 636 - 866 = -230 kJ/mol